**Computed deprotonation enthalpies (gas phase, 298.15 K, ±2 kJ/mol)**

**Oc1ncc(F)cn1**

ion formed       atom  deprotonation enthalpy (kJ/mol)
[O-]c1ncc(F)cn1  O     1422

**CS(=O)C1CO1**

ion formed        atom  deprotonation enthalpy (kJ/mol)
[CH2-]S(=O)C1CO1  C     1552
CS(=O)[C-]1CO1    C     1559

**CS(=O)C(O)(C#N)CO**

ion formed              atom  deprotonation enthalpy (kJ/mol)
CS(=O)C([O-])(C#N)CO    O     1380
[CH2-]S(=O)C(O)(C#N)CO  C     1473

**C1CC2SCCC2CN1**

ion formed        atom  deprotonation enthalpy (kJ/mol)
C1CC2SCCC2C[N-]1  N     1608

**O=C(OO)c1ccccc1**

ion formed          atom  deprotonation enthalpy (kJ/mol)
O=C(O[O-])c1ccccc1  O     1489